Electron affinities of radicals (computed, gas phase, 298.15 K, from a machine-learned potential, ±1.8 kJ/mol)

radical	anion	electron affinity (kJ/mol)
CC(C)C[N]CN	CC(C)C[N-]CN	95.9
CC(C)CNC[NH]	CC(C)CNC[NH-]	98.3
CC(C)C[N]CN(C)C	CC(C)C[N-]CN(C)C	101.8
CC(C)CNC[S]	CC(C)CNC[S-]	207.7
CCC[N]C	CCC[N-]C	67.3
CCC[N]CC	CCC[N-]CC	76.8